Bond dissociation enthalpy by substituent (computed, gas phase, 298.15 K, from a machine-learned potential, ±0.5 kcal/mol):

| substituent | molecule | product | bond dissociation enthalpy (kcal/mol) |
| --- | --- | --- | --- |
| ethyl | CCCC(O)CBr | CCCC([O])CBr + [H] | 107.8 |
| dimethylamino | CN(C)CC(O)CBr | CN(C)CC([O])CBr + [H] | 106.5 |
| carbamoyl | NC(=O)CC(O)CBr | NC(=O)CC([O])CBr + [H] | 109.4 |
| methoxycarbonyl | COC(=O)CC(O)CBr | COC(=O)CC([O])CBr + [H] | 109.3 |
| isopropyl | CC(C)CC(O)CBr | CC(C)CC([O])CBr + [H] | 106.8 |

| substituent | molecule | product | bond dissociation enthalpy (kcal/mol) |
| --- | --- | --- | --- |
| aminomethyl | C#Cc1cc(CN)[nH]n1 | C#Cc1[c]c(CN)[nH]n1 + [H] | 121.2 |
| trifluoromethyl | C#Cc1cc(C(F)(F)F)[nH]n1 | C#Cc1[c]c(C(F)(F)F)[nH]n1 + [H] | 122.4 |
| fluoro | C#Cc1cc(F)[nH]n1 | C#Cc1[c]c(F)[nH]n1 + [H] | 122.8 |
| mercapto | C#Cc1cc(S)[nH]n1 | C#Cc1[c]c(S)[nH]n1 + [H] | 121.9 |
| methylsulfonyl | C#Cc1cc(S(C)(=O)=O)[nH]n1 | C#Cc1[c]c(S(C)(=O)=O)[nH]n1 + [H] | 122.5 |

| substituent | molecule | product | bond dissociation enthalpy (kcal/mol) |
| --- | --- | --- | --- |
| bromo | NCC(=O)c1cccc(Br)c1 | NCC(=O)c1cc[c]c(Br)c1 + [H] | 114.2 |
| mercapto | NCC(=O)c1cccc(S)c1 | NCC(=O)c1cc[c]c(S)c1 + [H] | 113.2 |
| ethyl | CCc1cccc(C(=O)CN)c1 | CCc1[c]ccc(C(=O)CN)c1 + [H] | 112.7 |
| formyl | NCC(=O)c1cccc(C=O)c1 | NCC(=O)c1cc[c]c(C=O)c1 + [H] | 113.6 |
| carbamoyl | NCC(=O)c1cccc(C(N)=O)c1 | NCC(=O)c1cc[c]c(C(N)=O)c1 + [H] | 111.2 |